**Conformers, computed (gas phase, atoms numbered as in the SMILES, hydrogens last, ±0.004 eV)**

CC(=O)N/C=C/C(=O)OC[Si](C)(C)C:

conformer	shape	energy above the lowest (eV)
1	C1-C2-N4-C5 -1°; C2-N4-C5-C6 -179°; C5-C6-C7-O8 2°; C6-C7-O9-C10 178°; C7-O9-C10-Si11 -94°	0.000
2	C1-C2-N4-C5 177°; C2-N4-C5-C6 -180°; C5-C6-C7-O8 -180°; C6-C7-O9-C10 -180°; C7-O9-C10-Si11 -177°	0.001
3	C1-C2-N4-C5 0°; C2-N4-C5-C6 -180°; C5-C6-C7-O8 0°; C6-C7-O9-C10 180°; C7-O9-C10-Si11 180°	0.003
4	C1-C2-N4-C5 -178°; C2-N4-C5-C6 -178°; C5-C6-C7-O8 3°; C6-C7-O9-C10 178°; C7-O9-C10-Si11 -92°	0.003
5	C1-C2-N4-C5 180°; C2-N4-C5-C6 -179°; C5-C6-C7-O8 1°; C6-C7-O9-C10 180°; C7-O9-C10-Si11 -174°	0.009

CC(=O)N/C=C/C(=O)OCc1ccc(F)cc1:

conformer	shape	energy above the lowest (eV)
1	C1-C2-N4-C5 -178°; C2-N4-C5-C6 -180°; C5-C6-C7-O8 0°; C6-C7-O9-C10 178°; C7-O9-C10-C11 -86°	0.000
2	C1-C2-N4-C5 178°; C2-N4-C5-C6 180°; C5-C6-C7-O8 1°; C6-C7-O9-C10 178°; C7-O9-C10-C11 -85°	0.000
3	C1-C2-N4-C5 -179°; C2-N4-C5-C6 -179°; C5-C6-C7-O8 -177°; C6-C7-O9-C10 -176°; C7-O9-C10-C11 84°	0.008
4	C1-C2-N4-C5 0°; C2-N4-C5-C6 180°; C5-C6-C7-O8 0°; C6-C7-O9-C10 179°; C7-O9-C10-C11 -179°	0.039
5	C1-C2-N4-C5 178°; C2-N4-C5-C6 -180°; C5-C6-C7-O8 -179°; C6-C7-O9-C10 -180°; C7-O9-C10-C11 -178°	0.043